Computed enthalpies of isomers (gas phase, 298.15 K)

**C6H6N2O3 (±0.9 kJ/mol)**

isomer: relative enthalpy (kJ/mol)
N#CC[C@H]1C(=O)NC(=O)[C@H]1O: 4.8
N#CC[C@H]1C(=O)NC(=O)[C@@H]1O: 0.0

**C18H28N2 (±1.3 kJ/mol)**

CC(C)[C@H]1[C@H](CCc2cnccn2)CC[C@@H]2CCC[C@@H]21: 10.9
CC(C)[C@H]1[C@H](CCc2cnccn2)CC[C@@H]2CCC[C@H]21: 10.3
CC(C)[C@H]1[C@@H](CCc2cnccn2)CC[C@H]2CCC[C@@H]21: 4.8
CC(C)[C@H]1[C@H](CCc2cnccn2)CC[C@H]2CCC[C@@H]21: 0.0

**C6H9Br (±0.7 kJ/mol)**

CC/C=C\C=C\Br: 7.3
CC/C=C\C=C/Br: 6.0
CC/C=C/C=C/Br: 2.2
CC/C=C/C=C\Br: 0.0

**C18H25N3O3 (±4 kJ/mol)**

CNCCO[C@H]1C[C@@H](CCCn2cnc3c2OC3)Cc2cocc21: 530.4
CC(C)(CC[C@H]1CNCOC1)c1ccccc1COc1cnno1: 369.0
C#Cn1cc(C(=O)OC)c(C)c1/N=C/[C@H]1CCC[C@H](CO)[C@@H](N)C1: 343.1
C#Cc1cc(NC(=O)N[C@]2(N(C)C)CCCOC2)cc(C)c1CO: 267.9
O=C(Nc1cccc([N+](=O)[O-])c1)N[C@H]1CCCC[C@H]2CCCC[C@@H]21: 242.7
CC(=O)c1ccccc1C(=O)N[C@H]1[C@H]2O[C@H]2[C@@H](N)[C@@]1(N)C(C)(C)C: 171.0
NC(=O)N1C[C@H]2O[C@H](COc3cccc4c3CCCCCC4)N[C@H]21: 141.5
CCOc1[nH]ccc1CNc1ccc(CCC(=O)OC)cc1CN: 137.8
CC(C)(C)NCN(C(=O)[C@H]1CCCCO1)c1cccc2ocnc12: 109.7
CC(C)CO[C@H]1O[C@@H](Cc2c(O)ccc3ccncc23)NC[C@H]1N: 95.7
CC(=O)N[C@]12C[C@](CN)(CCc3cccnc3)O[C@H]1CC[C@H]2C=O: 76.5
CC(=O)N[C@]1(NC(=O)c2ccc(C)c(N)c2)CCC[C@H]2C[C@H](O)[C@H]21: 0.0

**C11H17N3O2S (±1.1 kJ/mol)**

ONc1cc(CN2CC[C@H]3SCCC[C@@H]32)no1: 11.4
ONc1cc(CN2CC[C@H]3SCCC[C@H]32)no1: 0.0

**C14H24BrF4N3OSi (±1.4 kJ/mol)**

CC(=O)N[C@]1(Br)N[C@H]2CCC[C@]2(C(F)F)[C@H]([Si](C)(C)CC(F)F)N1: 35.4
CC(=O)N[C@]1(Br)N[C@@H]2CCC[C@]2(C(F)F)[C@@H]([Si](C)(C)CC(F)F)N1: 11.8
CC(=O)N[C@]1(Br)N[C@H]([Si](C)(C)CC(F)F)[C@@]2(C(F)F)CCC[C@@H]2N1: 11.1
CC(=O)N[C@]1(Br)N[C@H]([Si](C)(C)CC(F)F)[C@]2(C(F)F)CCC[C@@H]2N1: 0.0